**Reaction enthalpies from bond strengths, computed (isolated molecules, 298.15 K, bond dissociation enthalpies in kcal/mol, from a machine-learned potential, ±0.5 kcal/mol)**

O=[N+]([O-])c1cc2cccc(C3CC3)c2[nH]1 + ClCl -> ClC1CC1 + O=[N+]([O-])c1cc2cccc(Cl)c2[nH]1: ΔH -17.2 kcal/mol
  broken: C-C in O=[N+]([O-])c1cc2cccc(C3CC3)c2[nH]1 115.0, Cl-Cl in ClCl 57.8
  formed: C-Cl in ClC1CC1 91.7, C-Cl in O=[N+]([O-])c1cc2cccc(Cl)c2[nH]1 98.3

C=CCC(C)(O)OC + O -> COC(C)(O)CC=CO + [H][H]: ΔH 13.9 kcal/mol
  broken: C-H in C=CCC(C)(O)OC 111.1, O-H in O 118.6
  formed: C-O in COC(C)(O)CC=CO 111.7, H-H in [H][H] 104.1

N=CCC(N)=O + S -> NC(=O)CS + C=N: ΔH 10.6 kcal/mol
  broken: C-C in N=CCC(N)=O 87.1, S-H in S 90.9
  formed: C-S in NC(=O)CS 71.5, C-H in C=N 95.9

OB(O)C1OC1c1ccc(F)cc1 + ClCl -> Cl + OB(O)C1OC1c1ccc(F)c(Cl)c1: ΔH -26.5 kcal/mol
  broken: H-C in OB(O)C1OC1c1ccc(F)cc1 115.2, Cl-Cl in ClCl 57.8
  formed: H-Cl in Cl 103.0, C-Cl in OB(O)C1OC1c1ccc(F)c(Cl)c1 96.5